Computed conformers (isolated molecules, atoms numbered as in the SMILES, hydrogens last, machine-learned potential, ±0.4 kJ/mol)

**CS[C@@H]1[C@@H](C)C(C)(C)[C@@H](C#N)[C@H](C(F)(F)F)N1C(F)F**

conformer,shape,relative energy (kJ/mol)
1,C1-S2-C3-C4 -171°; C9-C12-C13-F14 63°; C12-N17-C18-F19 -65°,0.00
2,C1-S2-C3-C4 -137°; C9-C12-C13-F14 179°; C12-N17-C18-F19 136°,1.19
3,C1-S2-C3-C4 -175°; C9-C12-C13-F14 70°; C12-N17-C18-F19 71°; S2 on C3 equatorial; C5 on C4 equatorial; C7 on C6 equatorial; C8 on C6 axial; C10 on C9 equatorial; C13 on C12 equatorial; C18 on N17 axial,10.41
4,C1-S2-C3-C4 59°; C9-C12-C13-F14 166°; C12-N17-C18-F19 -55°,10.92
5,C1-S2-C3-C4 68°; C9-C12-C13-F14 -180°; C12-N17-C18-F19 81°,11.59

**CS[C@@H]1[C@@H](C)C(C)(C)[C@H](C#N)[C@@H](C(F)(F)F)N1C(F)F**

conformer,shape,relative energy (kJ/mol)
1,C1-S2-C3-C4 -169°; C9-C12-C13-F14 169°; C12-N17-C18-F19 -164°; S2 on C3 axial; C5 on C4 axial; C7 on C6 axial; C8 on C6 equatorial; C10 on C9 equatorial; C13 on C12 equatorial; C18 on N17 axial,0.00
2,C1-S2-C3-C4 -173°; C9-C12-C13-F14 75°; C12-N17-C18-F19 56°,3.64
3,C1-S2-C3-C4 57°; C9-C12-C13-F14 -145°; C12-N17-C18-F19 -42°; S2 on C3 equatorial; C5 on C4 equatorial; C7 on C6 axial; C8 on C6 equatorial; C10 on C9 axial; C13 on C12 axial; C18 on N17 equatorial,3.82
4,C1-S2-C3-C4 -142°; C9-C12-C13-F14 -26°; C12-N17-C18-F19 -43°; S2 on C3 equatorial; C5 on C4 equatorial; C7 on C6 axial; C8 on C6 equatorial; C10 on C9 axial; C13 on C12 axial; C18 on N17 equatorial,8.19
5,C1-S2-C3-C4 -146°; C9-C12-C13-F14 65°; C12-N17-C18-F19 -76°,8.21